# Deprotonation enthalpy by substituent (calculated, isolated molecules, 298.15 K, ±0.5 kcal/mol)

substituent: molecule, product, deprotonation enthalpy (kcal/mol)
H: CC(=O)OC(=O)CC=O, CC(=O)OC(=O)[CH-]C=O, 326.4
hydroxy: CC(=O)OC(=O)CC(=O)O, CC(=O)OC(=O)[CH-]C(=O)O, 326.6
difluoromethyl: CC(=O)OC(=O)CC(=O)C(F)F, CC(=O)OC(=O)[CH-]C(=O)C(F)F, 321.3
acetyl: CC(=O)OC(=O)CC(=O)C(C)=O, CC(=O)OC(=O)[CH-]C(=O)C(C)=O, 324.7
ethyl: CCC(=O)CC(=O)OC(C)=O, CCC(=O)[CH-]C(=O)OC(C)=O, 330.1
silyl: CC(=O)OC(=O)CC(=O)[SiH3], CC(=O)OC(=O)[CH-]C(=O)[SiH3], 321.4